Computed proton affinities (gas phase, 298.15 K, ±0.017 eV):

**CS(=O)C=S**

| ion formed | atom | proton affinity (eV) |
| --- | --- | --- |
| CS(=[OH+])C=S | O | 8.946 |

**CSC=S**

| ion formed | atom | proton affinity (eV) |
| --- | --- | --- |
| CSC=[SH+] | S | 8.782 |
| C[SH+]C=S | S | 7.935 |